# Bond dissociation enthalpy by substituent (calculated, isolated molecules, 298.15 K, machine-learned potential, ±0.02 eV)

substituent	molecule	product	bond dissociation enthalpy (eV)
methoxycarbonyl	COC(=O)CC#CCS	COC(=O)CC#C[CH]S + [H]	3.611
chloro	SCC#CCCl	S[CH]C#CCCl + [H]	3.599
carboxy	O=C(O)CC#CCS	O=C(O)CC#C[CH]S + [H]	3.641
ethynyl	C#CCC#CCS	C#CCC#C[CH]S + [H]	3.627
tert-butyl	CC(C)(C)CC#CCS	CC(C)(C)CC#C[CH]S + [H]	3.643
isopropyl	CC(C)CC#CCS	CC(C)CC#C[CH]S + [H]	3.644
carbamoyl	NC(=O)CC#CCS	NC(=O)CC#C[CH]S + [H]	3.647
cyclopropyl	SCC#CCC1CC1	S[CH]C#CCC1CC1 + [H]	3.647
methylthio	CSCC#CCS	CSCC#C[CH]S + [H]	3.641
aminomethyl	NCCC#CCS	NCCC#C[CH]S + [H]	3.654
ethyl	CCCC#CCS	CCCC#C[CH]S + [H]	3.642
vinyl	C=CCC#CCS	C=CCC#C[CH]S + [H]	3.628
acetoxy	CC(=O)OCC#CCS	CC(=O)OCC#C[CH]S + [H]	3.597
methoxy	COCC#CCS	COCC#C[CH]S + [H]	3.633
nitro	O=[N+]([O-])CC#CCS	O=[N+]([O-])CC#C[CH]S + [H]	3.606
fluoro	FCC#CCS	FCC#C[CH]S + [H]	3.605
hydroxymethyl	OCCC#CCS	OCCC#C[CH]S + [H]	3.658
hydroxy	OCC#CCS	OCC#C[CH]S + [H]	3.606
mercapto	SCC#CCS	S[CH]C#CCS + [H]	3.613
methyl	CCC#CCS	CCC#C[CH]S + [H]	3.617